A relaxed molecule, calculated positions (Å). Atoms in the order of the SMILES, hydrogens last

atom x y z
C1 3.804 -0.260 -0.605
P2 2.171 -1.078 -0.764
C3 1.717 -1.215 1.007
C4 1.154 0.424 -1.214
O5 1.385 1.475 -0.293
C6 -0.275 0.020 -1.316
C7 -1.238 0.413 -0.474
C8 -2.626 -0.064 -0.662
O9 -2.985 -0.745 -1.602
C10 -3.622 0.300 0.396
C11 -3.266 0.145 1.812
O12 -3.324 1.433 1.213
H13 4.510 -0.976 -0.184
H14 3.754 0.620 0.032
H15 4.167 0.025 -1.592
H16 2.355 -1.969 1.468
H17 0.685 -1.552 1.095
H18 1.837 -0.269 1.530
H19 1.508 0.702 -2.216
H20 0.833 2.220 -0.547
H21 -0.535 -0.656 -2.123
H22 -1.032 1.077 0.353
H23 -4.657 0.194 0.096
H24 -2.271 -0.197 2.070
H25 -4.052 -0.070 2.524

Bonds of each atom but hydrogen, with their lengths:
C1: P2 1.833, H13 1.090, H14 1.088, H15 1.090
P2: C1 1.833, C3 1.833, C4 1.869
C3: P2 1.833, H16 1.090, H17 1.089, H18 1.088
C4: P2 1.869, O5 1.416, C6 1.489, H19 1.098
O5: C4 1.416, H20 0.961
C6: C4 1.489, C7 1.338, H21 1.084
C7: C6 1.338, C8 1.480, H22 1.080
C8: C7 1.480, O9 1.215, C10 1.498
O9: C8 1.215
C10: C8 1.498, C11 1.468, O12 1.428, H23 1.083
C11: C10 1.468, O12 1.422, H24 1.083, H25 1.082
O12: C10 1.428, C11 1.422

Double bonds: C6=C7, C8=O9

C4 [C@H]: H19, O5, C6 anticlockwise seen from P2
C6=C7 E: C4 and C8 on opposite sides

SMILES: CP(C)[C@H](O)/C=C/C(=O)[C@H]1CO1